Calculated positions (pm), displacements from the relaxed shape (pm), forces (nN, ±0.014) and work on the way back, half of force times distance (zJ), distorted molecules. Atoms in the order of the SMILES, hydrogens last

C=CNC(=S)NC

C1: at (-292.4, 53.7, 38.4); moved by (0.0, 0.0, 0.0); force (-0.008, -0.005, -0.027); work (0)
C2: at (-167.8, 7.0, 28.0); moved by (0.0, 0.0, 0.0); force (-0.059, -0.020, 0.076); work (0)
N3: at (-81.6, 38.3, -76.3); moved by (0.0, 0.0, 0.0); force (-0.042, 0.087, -0.528); work (0)
C4: at (52.3, 11.5, -84.3); moved by (0.0, 0.0, 0.0); force (-0.537, -0.287, 3.458); work (0)
S5: at (133.5, 31.4, -227.8); moved by (0.0, 0.0, 0.0); force (0.019, -0.269, 0.789); work (0)
N6: at (105.2, -29.1, 39.8); moved by (-5.7, 2.0, 10.5); force (9.220, -2.346, -16.578); work (116)
C7: at (253.1, -58.2, 36.3); moved by (0.0, 0.0, 0.0); force (-1.981, 0.412, 1.758); work (0)
H8: at (-355.5, 20.5, 119.2); moved by (0.0, 0.0, 0.0); force (0.021, 0.011, -0.015); work (0)
H9: at (-333.4, 123.3, -33.4); moved by (0.0, 0.0, 0.0); force (0.003, 0.006, 0.005); work (0)
H10: at (-129.3, -63.4, 100.4); moved by (0.0, 0.0, 0.0); force (-0.001, 0.027, -0.053); work (0)
H11: at (-119.7, 78.1, -160.5); moved by (0.0, 0.0, 0.0); force (-0.106, -0.019, 0.006); work (0)
H12: at (63.3, -14.1, 116.2); moved by (0.0, 0.0, 0.0); force (-6.067, 2.399, 11.155); work (0)
H13: at (279.8, -133.6, -37.0); moved by (0.0, 0.0, 0.0); force (-0.628, 0.017, -0.055); work (0)
H14: at (275.4, -95.0, 136.1); moved by (0.0, 0.0, 0.0); force (0.435, -0.051, -0.003); work (0)
H15: at (311.7, 31.3, 15.7); moved by (0.0, 0.0, 0.0); force (-0.270, 0.039, 0.012); work (0)

Sum of the work: 116 zJ. Energy above the relaxed shape: 105 zJ

O=C(COC(F)(F)F)SC[SiH3]

O1: at (195.2, 20.2, 47.9); moved by (13.9, -26.4, -15.9); force (-10.184, 0.693, 1.344); work (91)
C2: at (64.0, 39.6, 58.1); moved by (2.4, -22.7, -3.7); force (10.928, 1.428, -6.470); work (-9)
C3: at (-6.0, 56.4, 180.0); moved by (11.2, -4.2, -11.6); force (-0.580, -0.243, 12.606); work (76)
O4: at (-141.6, 77.0, 168.2); moved by (15.9, 3.0, -2.0); force (-9.242, -0.525, -2.065); work (72)
C5: at (-231.0, -31.7, 187.2); moved by (-1.9, 6.5, -1.6); force (5.384, -4.427, 2.898); work (22)
F6: at (-167.0, -150.7, 122.2); moved by (17.2, -10.4, 6.7); force (-3.944, 4.762, 0.785); work (56)
F7: at (-221.0, -76.4, 318.9); moved by (5.5, 2.4, 2.7); force (-0.633, 1.841, -2.405); work (3)
F8: at (-362.8, -15.8, 166.1); moved by (-8.9, -2.5, 11.0); force (5.084, 0.459, -1.192); work (30)
S9: at (-32.5, 96.8, -86.5); moved by (0.3, 3.6, -3.2); force (1.218, -1.610, 1.288); work (5)
C10: at (91.3, 71.4, -216.3); moved by (-10.7, -10.2, -13.3); force (6.313, -3.994, 13.945); work (106)
Si11: at (145.1, -94.7, -243.2); moved by (6.9, 3.1, 2.8); force (-7.831, -1.029, -2.974); work (33)
H12: at (-8.2, -33.5, 255.6); moved by (-15.1, -2.4, 10.6); force (2.417, 2.194, -2.474); work (34)
H13: at (25.3, 158.1, 261.4); moved by (10.6, 12.5, 10.0); force (-0.314, -4.778, -4.756); work (55)
H14: at (77.0, 137.8, -278.5); moved by (8.9, 1.3, 12.3); force (-3.273, 9.507, -11.172); work (77)
H15: at (193.8, 117.1, -171.9); moved by (4.7, -15.0, -10.3); force (-3.144, -1.323, -0.519); work (-5)
H16: at (33.7, -157.6, -323.0); moved by (10.5, -6.4, -1.6); force (0.691, 0.041, -0.189); work (-4)
H17: at (148.0, -174.5, -137.3); moved by (-8.9, 1.8, -14.3); force (0.428, -2.951, 5.250); work (42)
H18: at (257.3, -99.9, -308.6); moved by (-2.0, 5.6, 21.5); force (6.685, -0.047, -3.901); work (49)

Sum of the work: 732 zJ. Energy above the relaxed shape: 785 zJ

O=CC[C@@H](CC(=O)O)CC(F)(F)F

O1: at (10.3, 310.6, -74.4); moved by (0.0, 0.0, 0.0); force (0.023, 0.009, 0.026); work (0)
C2: at (115.2, 254.8, -52.9); moved by (0.0, 0.0, 0.0); force (0.004, 0.054, -0.048); work (0)
C3: at (128.4, 119.3, 10.4); moved by (0.0, 0.0, 0.0); force (-0.013, -0.068, 0.035); work (0)
C4: at (-4.3, 50.7, 41.1); moved by (0.0, 0.0, 0.0); force (-0.097, -0.024, -0.065); work (0)
C5: at (-80.4, 12.5, -86.0); moved by (0.0, 0.0, 0.0); force (-0.895, 0.494, -0.004); work (0)
C6: at (-16.2, -95.1, -168.8); moved by (0.0, 0.0, 0.0); force (-25.228, 11.209, -2.934); work (0)
O7: at (80.8, -136.1, -155.0); moved by (-13.2, 5.5, -1.9); force (28.230, -11.667, 4.369); work (223)
O8: at (-97.5, -135.0, -268.2); moved by (0.0, 0.0, 0.0); force (-1.954, -0.234, -1.534); work (0)
C9: at (21.7, -66.1, 136.5); moved by (0.0, 0.0, 0.0); force (0.037, 0.069, -0.029); work (0)
C10: at (-101.3, -140.8, 179.8); moved by (0.0, 0.0, 0.0); force (-0.166, -0.015, -0.003); work (0)
F11: at (-152.8, -216.2, 81.3); moved by (0.0, 0.0, 0.0); force (0.048, 0.019, 0.030); work (0)
F12: at (-199.0, -58.5, 220.8); moved by (0.0, 0.0, 0.0); force (0.078, -0.036, -0.020); work (0)
F13: at (-74.3, -223.5, 281.5); moved by (0.0, 0.0, 0.0); force (0.022, -0.003, 0.001); work (0)
H14: at (210.7, 303.8, -78.9); moved by (0.0, 0.0, 0.0); force (-0.002, -0.008, 0.002); work (0)
H15: at (191.2, 57.0, -53.8); moved by (0.0, 0.0, 0.0); force (0.032, 0.039, 0.002); work (0)
H16: at (186.3, 134.1, 102.3); moved by (0.0, 0.0, 0.0); force (0.017, 0.003, -0.008); work (0)
H17: at (-67.4, 123.2, 92.9); moved by (0.0, 0.0, 0.0); force (0.038, -0.024, 0.001); work (0)
H18: at (-181.8, -19.8, -63.2); moved by (0.0, 0.0, 0.0); force (-0.022, 0.106, 0.055); work (0)
H19: at (-91.0, 100.6, -149.4); moved by (0.0, 0.0, 0.0); force (-0.052, 0.037, 0.051); work (0)
H20: at (-49.5, -203.0, -317.3); moved by (0.0, 0.0, 0.0); force (-0.120, 0.092, 0.026); work (0)
H21: at (89.5, -138.7, 91.8); moved by (0.0, 0.0, 0.0); force (0.008, -0.022, 0.049); work (0)
H22: at (67.9, -28.2, 227.7); moved by (0.0, 0.0, 0.0); force (0.014, -0.030, 0.002); work (0)

Sum of the work: 223 zJ. Energy above the relaxed shape: 189 zJ